## Reaction enthalpies from bond strengths, computed (gas phase, 298.15 K, bond dissociation enthalpies in kJ/mol, ±3 kJ/mol)

CS(=O)(=O)c1nc2ccc(N)cc2[nH]1 + N (ammonia) -> CS(N)(=O)=O + Nc1ccc2nc[nH]c2c1
Broken: S-C in CS(=O)(=O)c1nc2ccc(N)cc2[nH]1 352, N-H in N (ammonia) 449
Formed: S-N in CS(N)(=O)=O 328, C-H in Nc1ccc2nc[nH]c2c1 484
ΔH = 801 - 812 = -11 kJ/mol